Conformers, computed (isolated molecules, atoms numbered as in the SMILES, hydrogens last, ±0.004 eV)

**CC(=O)N[C@@H]1[N@@](C)[C@@]1(C)C(=O)Nc1ccccc1**

conformer: shape, ΔE (eV)
1: C1-C2-N4-C5 -180°; C2-N4-C5-N6 146°; N6-C8-C10-O11 -56°; C8-C10-N12-C13 174°; C10-N12-C13-C14 5°; hydrogen bond N12-H···O3 2.12 Å, 0.000
2: C1-C2-N4-C5 -178°; C2-N4-C5-N6 144°; N6-C8-C10-O11 46°; C8-C10-N12-C13 -179°; C10-N12-C13-C14 -3°, 0.172
3: C1-C2-N4-C5 5°; C2-N4-C5-N6 157°; N6-C8-C10-O11 53°; C8-C10-N12-C13 -179°; C10-N12-C13-C14 0°, 0.206

**CC(=O)N[C@@H]1N[C@@H]1B(O)OCc1cccnc1**

1: C1-C2-N4-C5 -172°; C2-N4-C5-N6 148°; N6-C7-B8-O9 7°; C7-B8-O9-H25 3°; C7-B8-O10-C11 4°; hydrogen bond O9-H···N6 2.24 Å, 0.000
2: C1-C2-N4-C5 176°; C2-N4-C5-N6 -124°; N6-C7-B8-O9 -6°; C7-B8-O9-H25 10°; C7-B8-O10-C11 178°; hydrogen bond O9-H···N6 2.16 Å, 0.001
3: C1-C2-N4-C5 179°; C2-N4-C5-N6 123°; N6-C7-B8-O9 -10°; C7-B8-O9-H25 180°; C7-B8-O10-C11 15°, 0.021
4: C1-C2-N4-C5 169°; C2-N4-C5-N6 148°; N6-C7-B8-O9 -142°; C7-B8-O9-H25 16°; C7-B8-O10-C11 179°; hydrogen bond O9-H···O3 1.91 Å, 0.039
5: C1-C2-N4-C5 -9°; C2-N4-C5-N6 154°; N6-C7-B8-O9 175°; C7-B8-O9-H25 173°; C7-B8-O10-C11 -179°, 0.140